A distorted molecule, computed positions (Å), displacements from the relaxed shape (Å), forces (eV/Å, ±0.009) and work on the way back, half of force times distance (eV). Atoms in the order of the SMILES, hydrogens last

COC(=O)/C=C/[C@H](O)c1ccc(C)cc1:

{"atoms": ["C", "O", "C", "O", "C", "C", "C", "O", "C", "C", "C", "C", "C", "C", "C", "H", "H", "H", "H", "H", "H", "H", "H", "H", "H", "H", "H", "H", "H"],
 "positions": [[-0.509, 4.604, 3.403], [-0.321, 4.07, 2.091], [0.267, 2.86, 2.064], [0.569, 2.339, 2.938], [0.424, 2.387, 0.673], [1.016, 1.218, 0.433], [1.228, 0.64, -0.928], [0.728, 1.557, -1.89], [0.571, -0.718, -1.049], [-0.81, -0.845, -0.9], [-1.416, -2.087, -1.027], [-0.663, -3.233, -1.298], [-1.316, -4.582, -1.394], [0.715, -3.096, -1.449], [1.326, -1.852, -1.327], [-0.95, 5.584, 3.258], [0.444, 4.684, 3.92], [-1.173, 3.966, 3.98], [0.055, 3.014, -0.124], [1.374, 0.627, 1.268], [2.308, 0.502, -1.067], [0.723, 1.11, -2.739], [-1.406, 0.032, -0.688], [-2.488, -2.175, -0.911], [-0.821, -5.206, -2.136], [-1.263, -5.103, -0.438], [-2.366, -4.493, -1.666], [1.318, -3.968, -1.668], [2.399, -1.764, -1.449]],
 "displacements": [[0.0, 0.0, 0.0], [0.0, 0.0, 0.0], [0.0, 0.0, 0.0], [-0.04, 0.071, -0.12], [0.0, 0.0, 0.0], [0.0, 0.0, 0.0], [0.0, 0.0, 0.0], [0.0, 0.0, 0.0], [0.0, 0.0, 0.0], [0.0, 0.0, 0.0], [0.0, 0.0, 0.0], [0.0, 0.0, 0.0], [0.0, 0.0, 0.0], [0.0, 0.0, 0.0], [0.0, 0.0, 0.0], [0.0, 0.0, 0.0], [0.0, 0.0, 0.0], [0.0, 0.0, 0.0], [0.0, 0.0, 0.0], [0.0, 0.0, 0.0], [0.0, 0.0, 0.0], [0.0, 0.0, 0.0], [0.0, 0.0, 0.0], [0.0, 0.0, 0.0], [0.0, 0.0, 0.0], [0.0, 0.0, 0.0], [0.0, 0.0, 0.0], [0.0, 0.0, 0.0], [0.0, 0.0, 0.0]],
 "forces": [[0.038, -0.087, -0.218], [-0.677, 1.337, -0.441], [-4.762, 8.156, -14.389], [5.53, -9.579, 15.752], [-0.125, 0.149, -0.785], [-0.041, 0.123, 0.033], [0.009, -0.019, 0.016], [0.012, -0.025, -0.021], [0.018, 0.022, -0.013], [0.013, -0.034, -0.009], [0.008, -0.023, -0.001], [0.026, 0.02, 0.001], [0.013, -0.023, -0.011], [-0.03, -0.028, 0.003], [0.004, 0.012, 0.005], [0.004, -0.009, 0.047], [0.013, 0.033, 0.038], [-0.032, 0.002, 0.05], [0.026, -0.058, -0.07], [0.013, -0.028, -0.002], [-0.013, 0.0, -0.011], [-0.002, 0.005, 0.014], [-0.004, 0.024, 0.006], [-0.004, 0.006, -0.001], [-0.011, 0.013, 0.009], [-0.009, 0.0, 0.003], [0.002, 0.003, -0.002], [-0.007, 0.001, 0.002], [-0.01, 0.004, -0.004]],
 "work": [[0.0], [0.0], [0.0], [1.396], [0.0], [0.0], [0.0], [0.0], [0.0], [0.0], [0.0], [0.0], [0.0], [0.0], [0.0], [0.0], [0.0], [0.0], [0.0], [0.0], [0.0], [0.0], [0.0], [0.0], [0.0], [0.0], [0.0], [0.0], [0.0]]}

Sum of the work: 1.396 eV. Energy above the relaxed shape: 1.185 eV